Calculated conformers (isolated molecules, atoms numbered as in the SMILES, hydrogens last, machine-learned potential, ±0.4 kJ/mol)

**C#C[C@@H]1C[C@@H](CO)OC1=O**

| conformer | shape | ΔE (kJ/mol) |
| --- | --- | --- |
| 1 | C4-C5-C6-O7 56°; C5-C6-O7-H18 65° | 0.00 |
| 2 | C4-C5-C6-O7 55°; C5-C6-O7-H18 80° | 2.34 |
| 3 | C4-C5-C6-O7 48°; C5-C6-O7-H18 163° | 4.67 |
| 4 | C4-C5-C6-O7 175°; C5-C6-O7-H18 -55° | 5.35 |
| 5 | C4-C5-C6-O7 -63°; C5-C6-O7-H18 -176° | 9.22 |

**C#C[C@@H]1C[C@H](CO)OC1=O**

| conformer | shape | ΔE (kJ/mol) |
| --- | --- | --- |
| 1 | C4-C5-C6-O7 -55°; C5-C6-O7-H18 -64° | 0.00 |
| 2 | C4-C5-C6-O7 -180°; C5-C6-O7-H18 60° | 1.70 |
| 3 | C4-C5-C6-O7 -176°; C5-C6-O7-H18 58° | 3.97 |
| 4 | C4-C5-C6-O7 63°; C5-C6-O7-H18 177° | 7.93 |
| 5 | C4-C5-C6-O7 68°; C5-C6-O7-H18 180° | 8.58 |

**CS(=O)(=O)/C=C/[C@@H](O)Cc1ccccc1**

| conformer | shape | ΔE (kJ/mol) |
| --- | --- | --- |
| 1 | C1-S2-C5-C6 116°; C5-C6-C7-O8 1°; C6-C7-O8-H22 178°; C6-C7-C9-C10 178°; C7-C9-C10-C11 -82° | 0.00 |
| 2 | C1-S2-C5-C6 115°; C5-C6-C7-O8 1°; C6-C7-O8-H22 176°; C6-C7-C9-C10 180°; C7-C9-C10-C11 -81° | 0.04 |
| 3 | C1-S2-C5-C6 111°; C5-C6-C7-O8 -11°; C6-C7-O8-H22 -63°; C6-C7-C9-C10 -52°; C7-C9-C10-C11 103° | 1.16 |
| 4 | C1-S2-C5-C6 109°; C5-C6-C7-O8 -3°; C6-C7-O8-H22 -168°; C6-C7-C9-C10 -50°; C7-C9-C10-C11 102° | 4.77 |
| 5 | C1-S2-C5-C6 110°; C5-C6-C7-O8 130°; C6-C7-O8-H22 170°; C6-C7-C9-C10 -177°; C7-C9-C10-C11 94° | 5.57 |

**CS(=O)(=O)/C=C\[C@@H](O)Cc1ccccc1**

| conformer | shape | ΔE (kJ/mol) |
| --- | --- | --- |
| 1 | C1-S2-C5-C6 -71°; C5-C6-C7-O8 -1°; C6-C7-O8-H22 -46°; C6-C7-C9-C10 -66°; C7-C9-C10-C11 89°; hydrogen bond O8-H···O4 1.86 Å | 0.00 |
| 2 | C1-S2-C5-C6 84°; C5-C6-C7-O8 -27°; C6-C7-O8-H22 70°; C6-C7-C9-C10 57°; C7-C9-C10-C11 -99°; hydrogen bond O8-H···O4 1.87 Å | 2.16 |
| 3 | C1-S2-C5-C6 96°; C5-C6-C7-O8 127°; C6-C7-O8-H22 -71°; C6-C7-C9-C10 69°; C7-C9-C10-C11 80° | 3.27 |
| 4 | C1-S2-C5-C6 84°; C5-C6-C7-O8 88°; C6-C7-O8-H22 -72°; C6-C7-C9-C10 63°; C7-C9-C10-C11 -104°; hydrogen bond O8-H···O4 2.16 Å | 4.26 |

**NS(=O)(=O)c1ccccc1C(=O)O**

| conformer | shape | ΔE (kJ/mol) |
| --- | --- | --- |
| 1 | H14-N1-S2-O3 -174°; N1-S2-C5-C6 -112°; C9-C10-C11-O12 135°; C10-C11-O13-H20 178°; hydrogen bond N1-H···O12 2.01 Å | 0.00 |
| 2 | H14-N1-S2-O3 -163°; N1-S2-C5-C6 109°; C9-C10-C11-O12 -140°; C10-C11-O13-H20 -178°; hydrogen bond N1-H···O12 2.11 Å | 4.44 |
| 3 | H14-N1-S2-O3 42°; N1-S2-C5-C6 105°; C9-C10-C11-O12 45°; C10-C11-O13-H20 -178° | 9.44 |
| 4 | H14-N1-S2-O3 106°; N1-S2-C5-C6 103°; C9-C10-C11-O12 42°; C10-C11-O13-H20 -179° | 13.81 |
| 5 | H14-N1-S2-O3 7°; N1-S2-C5-C6 -138°; C9-C10-C11-O12 33°; C10-C11-O13-H20 175° | 23.37 |

**C=C[C@@H](NS(=O)(=O)c1ccnn1C(=O)OC)[C@H]1CN[C@@H](N)NC1**

| conformer | shape | ΔE (kJ/mol) |
| --- | --- | --- |
| 1 | C1-C2-C3-N4 123°; C2-C3-N4-S5 -52°; C3-N4-S5-O6 -32°; N4-S5-C8-C9 -122°; N11-N12-C13-O14 164°; hydrogen bond N4-H···N19 2.08 Å; hydrogen bond N21-H···O14 2.29 Å | 0.00 |
| 2 | C1-C2-C3-N4 124°; C2-C3-N4-S5 -115°; C3-N4-S5-O6 28°; N4-S5-C8-C9 121°; N11-N12-C13-O14 -162°; C3 on C17 equatorial; N21 on C20 axial; hydrogen bond N4-H···O14 2.10 Å | 11.72 |
| 3 | C1-C2-C3-N4 120°; C2-C3-N4-S5 -86°; C3-N4-S5-O6 179°; N4-S5-C8-C9 -123°; N11-N12-C13-O14 165°; hydrogen bond N4-H···O14 2.07 Å | 15.93 |
| 4 | C1-C2-C3-N4 -136°; C2-C3-N4-S5 -98°; C3-N4-S5-O6 172°; N4-S5-C8-C9 119°; N11-N12-C13-O14 -156°; hydrogen bond N4-H···O14 2.14 Å | 20.43 |
| 5 | C1-C2-C3-N4 116°; C2-C3-N4-S5 -94°; C3-N4-S5-O6 179°; N4-S5-C8-C9 -121°; N11-N12-C13-O14 164°; hydrogen bond N4-H···O14 2.08 Å | 25.13 |